## Calculated tautomeric equilibria (isolated molecules, 298.15 K, ±0.02 eV)

tautomer A: tautomer B, ΔH (A to B) (eV), ΔG (A to B) (eV), B at equilibrium (%)
CC(=O)OC1CC1S(C)=O: C=C(O)OC1CC1S(C)=O, 1.111, 1.133, <1
N#CC1CC(=O)N(Cc2ccccc2)C1: N#CC1C=C(O)N(Cc2ccccc2)C1, 1.174, 1.172, <1
Nc1cccc(OCC=O)c1: Nc1cccc(OC=CO)c1, 0.216, 0.220, <1
NCNC(=O)c1ccccc1: NCN=C(O)c1ccccc1, 0.472, 0.498, <1
N#CC(O)(CF)CC=O: N#CC(O)(C=CO)CF, 0.310, 0.320, <1
NC(=O)c1cccc(C(F)(F)F)c1: N=C(O)c1cccc(C(F)(F)F)c1, 0.502, 0.515, <1
COC(=O)c1c[nH]c(OC)n1: COC(=O)c1cnc(OC)[nH]1, -0.126, -0.125, >99
COC(=O)c1c[nH]c(OC)n1: COC(=O)C1C=NC(OC)=N1, 0.678, 0.683, <1
COC(=O)c1c[nH]c(OC)n1: COC1=NC(=C(O)OC)C=N1, 0.943, 0.957, <1
C#CCNC(=O)c1cccc(C#C)c1: C#CCN=C(O)c1cccc(C#C)c1, 0.536, 0.572, <1
O=Cc1ccnc(C(=O)NC2CCCCC2)n1: O=Cc1ccnc(C(O)=NC2CCCCC2)n1, 0.662, 0.682, <1
CC(=O)OC1CCCCC1C#N: C=C(O)OC1CCCCC1C#N, 1.170, 1.200, <1
C#CCCC(=O)CC(=O)O: C#CCC=C(O)C=C(O)O, 1.102, 1.155, <1
C#CCCC(=O)CC(=O)O: C#CCCC(O)=CC(=O)O, -0.113, -0.045, 85
C#CCCC(=O)CC(=O)O: C#CCCC(=O)C=C(O)O, 0.194, 0.248, <1
C#CCCC(=O)CC(=O)O: C#CCC=C(O)CC(=O)O, 0.367, 0.404, <1
CC(=O)CC(=O)NO: CC(=O)CC(O)=NO, 0.150, 0.140, <1
CC(=O)CC(=O)NO: C=C(O)C=C(O)NO, 1.214, 1.245, <1
CC(=O)CC(=O)NO: CC(=O)C=C(O)NO, 0.265, 0.290, <1
CC(=O)CC(=O)NO: CC(O)=CC(O)=NO, 0.177, 0.204, <1